# Calculated tautomeric equilibria (gas phase, 298.15 K, ±0.6 kcal/mol)

tautomer A                tautomer B                ΔH (A to B) (kcal/mol)  ΔG (A to B) (kcal/mol)  B at equilibrium (%)
CSCC(=O)c1cccc(C(N)=O)c1  CSC=C(O)c1cccc(C(=N)O)c1  18.0                    18.2                    <1
CSCC(=O)c1cccc(C(N)=O)c1  CSC=C(O)c1cccc(C(N)=O)c1  6.5                     6.5                     <1
CSCC(=O)c1cccc(C(N)=O)c1  CSCC(=O)c1cccc(C(=N)O)c1  11.7                    12.0                    <1